Computed isomers (isolated molecules, 298.15 K)

**C9H16O3 (±0.2 kcal/mol)**

| isomer | ΔH relative to the lowest isomer listed (kcal/mol) |
| --- | --- |
| O=C(O)[C@H]1CC[C@H](CCO)CC1 | 0.0 |
| O=C(O)[C@H]1CC[C@@H](CCO)CC1 | 0.7 |

**C2H5ClN2O2 (±0.3 kcal/mol)**

| isomer | ΔH relative to the lowest isomer listed (kcal/mol) |
| --- | --- |
| N[C@@H](CCl)[N+](=O)[O-] | 0.0 |
| CN(CCl)[N+](=O)[O-] | 19.9 |

**C5H6O5 (±0.5 kcal/mol)**

| isomer | ΔH relative to the lowest isomer listed (kcal/mol) |
| --- | --- |
| O=CCC(C(=O)O)C(=O)O | 5.6 |
| COC(=O)C(=O)OC(C)=O | 18.5 |
| CC(=O)OC(=O)C(=O)CO | 25.5 |
| O=CCOC(=O)[C@@H](O)C=O | 41.8 |
| CC(=O)OC(=O)CC(=O)O | 0.0 |

**C12H15NO (±0.2 kcal/mol)**

| isomer | ΔH relative to the lowest isomer listed (kcal/mol) |
| --- | --- |
| C=CCN/C=C\c1ccc(OC)cc1 | 0.0 |
| C=CCN/C=C/c1ccc(OC)cc1 | 0.3 |

**C12H14F3N3O2 (±0.3 kcal/mol)**

| isomer | ΔH relative to the lowest isomer listed (kcal/mol) |
| --- | --- |
| Cc1nnncc1OC(=O)[C@@H]1CC[C@@H](C)[C@H]1C(F)(F)F | 1.4 |
| Cc1nnncc1OC(=O)[C@@H]1CC[C@H](C)[C@@H]1C(F)(F)F | 4.5 |
| Cc1nnncc1OC(=O)[C@@H]1CC[C@H](C)[C@H]1C(F)(F)F | 0.0 |
| Cc1nnncc1OC(=O)[C@@H]1CC[C@@H](C)[C@@H]1C(F)(F)F | 2.3 |

**C6H11NO2S (±0.2 kcal/mol)**

| isomer | ΔH relative to the lowest isomer listed (kcal/mol) |
| --- | --- |
| O/N=C\C[C@@]1(O)CCCS1 | 1.1 |
| O/N=C/C[C@@]1(O)CCCS1 | 0.0 |